Computed heats of reaction (gas phase, 298.15 K, machine-learned potential, ±1 kcal/mol)

| reaction | type | heat of reaction (kcal/mol) | ΔG (kcal/mol) | log10 K |
| --- | --- | --- | --- | --- |
| CC(=O)Nc1cccc(C(=O)NCS(C)(=O)=O)c1 + ClCl ⇌ CC(=O)Nc1ccc(Cl)c(C(=O)NCS(C)(=O)=O)c1 + Cl | chlorination of the aromatic ring | -26.5 | -25.9 | 19.0 |
| CC(=O)Nc1cccc(C(=O)NCS(C)(=O)=O)c1 + O[N+](=O)[O-] ⇌ CC(=O)Nc1cc(C(=O)NCS(C)(=O)=O)ccc1[N+](=O)[O-] + O | nitration of the aromatic ring with nitric acid | -29.0 | -27.1 | 19.9 |
| CC(=O)Nc1cccc(C(=O)NCS(C)(=O)=O)c1 + ClCl ⇌ CC(=O)Nc1cccc(C(=O)NCS(=O)(=O)CCl)c1 + Cl | chlorination of a saturated carbon | -20.9 | -19.9 | 14.6 |
| CC(=O)Nc1cccc(C(=O)NCS(C)(=O)=O)c1 + O ⇌ CC(=O)O + CS(=O)(=O)CNC(=O)c1cccc(N)c1 | hydrolysis of the C(=O)-N bond | 1.3 | -0.4 | 0.3 |
| CC(=O)Nc1cccc(C(=O)NCS(C)(=O)=O)c1 + O[N+](=O)[O-] ⇌ CC(=O)Nc1cccc(C(=O)NCS(C)(=O)=O)c1[N+](=O)[O-] + O | nitration of the aromatic ring with nitric acid | -25.3 | -23.3 | 17.1 |
| CC(=O)Nc1cccc(C(=O)NCS(C)(=O)=O)c1 + ClCl ⇌ CC(=O)Nc1cccc(C(=O)NCS(C)(=O)=O)c1Cl + Cl | chlorination of the aromatic ring | -26.0 | -25.2 | 18.5 |
| CC(=O)Nc1cccc(C(=O)NCS(C)(=O)=O)c1 + C ⇌ CC(=O)Nc1cccc(C)c1 + CS(=O)(=O)CNC=O | exchange of groups with methane | 9.9 | 5.8 | -4.3 |
| CC(=O)Nc1cccc(C(=O)NCS(C)(=O)=O)c1 + C ⇌ CC + CS(=O)(=O)CNC(=O)c1cccc(NC=O)c1 | exchange of groups with methane | 9.1 | 8.9 | -6.5 |